## Calculated reaction enthalpies from bond strengths (gas phase, 298.15 K, bond dissociation enthalpies in kcal/mol, machine-learned potential, ±0.6 kcal/mol)

N#CC(N)(CCO)CC1CC1 + hydrogen fluoride (F) -> fluoromethylcyclopropane (FCC1CC1) + N#CC(N)CCO: ΔH 14.0 kcal/mol
  broken: C-C in N#CC(N)(CCO)CC1CC1 71.4, F-H in hydrogen fluoride (F) 136.3
  formed: C-F in fluoromethylcyclopropane (FCC1CC1) 110.3, C-H in N#CC(N)CCO 83.4

C#Cc1cccc(CCNC(C)=O)c1 + hydrogen chloride (Cl) -> acetyl chloride (CC(=O)Cl) + C#Cc1cccc(CCN)c1: ΔH 15.9 kcal/mol
  broken: C-N in C#Cc1cccc(CCNC(C)=O)c1 97.5, Cl-H in hydrogen chloride (Cl) 103.0
  formed: C-Cl in acetyl chloride (CC(=O)Cl) 84.2, N-H in C#Cc1cccc(CCN)c1 100.4